# Calculated acidities (isolated molecules, 298.15 K, machine-learned potential, ±0.4 kcal/mol)

## [SiH3]C1C=CNC=C1

| ion formed | atom | deprotonation enthalpy (kcal/mol) |
| --- | --- | --- |
| [SiH3]C1C=C[N-]C=C1 | N | 360.5 |

## C=C(O)C=COC(C)=O

| ion formed | atom | deprotonation enthalpy (kcal/mol) |
| --- | --- | --- |
| C=C([O-])C=COC(C)=O | O | 350.7 |
| C=C(O)C=COC([CH2-])=O | C | 351.6 |

## CCCCOC(C)=O

| ion formed | atom | deprotonation enthalpy (kcal/mol) |
| --- | --- | --- |
| [CH2-]C(=O)OCCCC | C | 371.8 |

## Oc1ccns1

| ion formed | atom | deprotonation enthalpy (kcal/mol) |
| --- | --- | --- |
| [O-]c1ccns1 | O | 329.5 |